Computed bonds broken and formed (gas phase, 298.15 K, bond dissociation enthalpies in kJ/mol, machine-learned potential, ±2 kJ/mol):

C#CCNC(=O)c1ccccc1 + Br → C#CC(Br)NC(=O)c1ccccc1 + [H][H]
Broken: C-H in C#CCNC(=O)c1ccccc1 343.0, Br-H in Br 364.7
Formed: C-Br in C#CC(Br)NC(=O)c1ccccc1 214.2, H-H in [H][H] 435.4
ΔH = 707.7 - 649.6 = 58.1 kJ/mol